Conformers (computed, gas phase, atoms numbered as in the SMILES, hydrogens last, ±0.1 kcal/mol)

N#C[C@@H](Cl)CC[SiH3]

| conformer | shape | energy above the lowest (kcal/mol) |
| --- | --- | --- |
| 1 | C2-C3-C5-C6 61°; C3-C5-C6-Si7 179° | 0.00 |
| 2 | C2-C3-C5-C6 -59°; C3-C5-C6-Si7 178° | 0.04 |
| 3 | C2-C3-C5-C6 175°; C3-C5-C6-Si7 -178° | 0.38 |
| 4 | C2-C3-C5-C6 58°; C3-C5-C6-Si7 65° | 0.85 |
| 5 | C2-C3-C5-C6 177°; C3-C5-C6-Si7 -65° | 0.99 |

N#C[C@@H](Cl)CCc1ccc(C(F)(F)F)cc1

| conformer | shape | energy above the lowest (kcal/mol) |
| --- | --- | --- |
| 1 | C2-C3-C5-C6 58°; C3-C5-C6-C7 57°; C5-C6-C7-C8 71°; C9-C10-C11-F12 30° | 0.00 |
| 2 | C2-C3-C5-C6 176°; C3-C5-C6-C7 -58°; C5-C6-C7-C8 105°; C9-C10-C11-F12 -29° | 0.14 |
| 3 | C2-C3-C5-C6 176°; C3-C5-C6-C7 -58°; C5-C6-C7-C8 105°; C9-C10-C11-F12 31° | 0.14 |
| 4 | C2-C3-C5-C6 -59°; C3-C5-C6-C7 178°; C5-C6-C7-C8 86°; C9-C10-C11-F12 31° | 0.83 |
| 5 | C2-C3-C5-C6 174°; C3-C5-C6-C7 -179°; C5-C6-C7-C8 95°; C9-C10-C11-F12 -102° | 1.38 |